## Conformers, calculated (isolated molecules, atoms numbered as in the SMILES, hydrogens last, ±0.4 kJ/mol)

### O=C(Nc1nnns1)N[C@H]1CC[C@H]2SCCC[C@@H]2SC1

conformer,shape,relative energy (kJ/mol)
1,O1-C2-N3-C4 0°; C2-N3-C4-N5 180°; O1-C2-N9-C10 -174°; C2-N9-C10-C11 74°; C12 on C13 equatorial; S19 on C18 equatorial,0.00
2,O1-C2-N3-C4 1°; C2-N3-C4-N5 -179°; O1-C2-N9-C10 -11°; C2-N9-C10-C11 161°; C12 on C13 equatorial; S19 on C18 equatorial,3.00
3,O1-C2-N3-C4 -1°; C2-N3-C4-N5 -178°; O1-C2-N9-C10 -2°; C2-N9-C10-C11 161°,6.88
4,O1-C2-N3-C4 -1°; C2-N3-C4-N5 179°; O1-C2-N9-C10 10°; C2-N9-C10-C11 80°; C12 on C13 equatorial; S19 on C18 equatorial,10.21
5,O1-C2-N3-C4 0°; C2-N3-C4-N5 179°; O1-C2-N9-C10 167°; C2-N9-C10-C11 164°,13.21

### O=C(Nc1nnns1)N[C@H]1CC[C@@H]2SCCC[C@H]2SC1

conformer,shape,relative energy (kJ/mol)
1,O1-C2-N3-C4 0°; C2-N3-C4-N5 -179°; O1-C2-N9-C10 -2°; C2-N9-C10-C11 162°; C12 on C13 equatorial; S19 on C18 equatorial,0.00
2,O1-C2-N3-C4 178°; C2-N3-C4-N5 2°; O1-C2-N9-C10 -3°; C2-N9-C10-C11 -68°; C12 on C13 equatorial; S19 on C18 equatorial; hydrogen bond N9-H···N5 1.95 Å,3.41
3,O1-C2-N3-C4 -1°; C2-N3-C4-N5 -178°; O1-C2-N9-C10 -9°; C2-N9-C10-C11 159°,5.95
4,O1-C2-N3-C4 179°; C2-N3-C4-N5 1°; O1-C2-N9-C10 -3°; C2-N9-C10-C11 159°; hydrogen bond N9-H···N5 1.96 Å,9.63
5,O1-C2-N3-C4 177°; C2-N3-C4-N5 2°; O1-C2-N9-C10 -3°; C2-N9-C10-C11 161°; C12 on C13 equatorial; S19 on C18 equatorial; hydrogen bond N9-H···N5 1.95 Å,11.84

### O=C(Nc1nnns1)N[C@H]1CCCCNC1

conformer,shape,relative energy (kJ/mol)
1,O1-C2-N3-C4 179°; C2-N3-C4-N5 0°; O1-C2-N9-C10 -3°; C2-N9-C10-C11 156°; hydrogen bond N9-H···N5 1.98 Å,0.00
2,O1-C2-N3-C4 0°; C2-N3-C4-N5 -180°; O1-C2-N9-C10 -5°; C2-N9-C10-C11 155°,6.07
3,O1-C2-N3-C4 1°; C2-N3-C4-N5 178°; O1-C2-N9-C10 8°; C2-N9-C10-C11 77°,6.07
4,O1-C2-N3-C4 -1°; C2-N3-C4-N5 -178°; O1-C2-N9-C10 -5°; C2-N9-C10-C11 157°,10.55
5,O1-C2-N3-C4 -179°; C2-N3-C4-N5 -1°; O1-C2-N9-C10 -1°; C2-N9-C10-C11 148°; hydrogen bond N9-H···N5 1.97 Å,11.12

### O=C(Nc1nnns1)c1cccc2ccccc12

conformer,shape,relative energy (kJ/mol)
1,O1-C2-N3-C4 -1°; C2-N3-C4-N5 179°; O1-C2-C9-C10 139°,0.00
2,O1-C2-N3-C4 -2°; C2-N3-C4-N5 -179°; O1-C2-C9-C10 -42°,3.11
3,O1-C2-N3-C4 -171°; C2-N3-C4-N5 178°; O1-C2-C9-C10 74°,23.02
4,O1-C2-N3-C4 -162°; C2-N3-C4-N5 170°; O1-C2-C9-C10 -111°,23.64